Isomers, calculated (isolated molecules, 298.15 K)

**C12H12O (±0.2 kcal/mol)**

isomer: enthalpy above the lowest of these (kcal/mol)
- C#CC[C@@H](c1ccccc1)[C@H]1CO1: 0.0
- C#CC[C@@H](c1ccccc1)[C@@H]1CO1: 0.4

**C12H21N (±0.2 kcal/mol)**

- C1CNC[C@@]23CC[C@@H]2CCC[C@H]3C1: 0.0
- C1CNC[C@@]23CC[C@@H]2CCC[C@@H]3C1: 0.3
- C1CNC[C@@]23CC[C@H]2CCC[C@H]3C1: 8.5
- C1CNC[C@@]23CC[C@H]2CCC[C@@H]3C1: 17.5

**C8H15FN2O2S (±0.2 kcal/mol)**

- CC(C)[C@@]1([N+](=O)[O-])CSCN[C@@H](F)C1: 0.0
- CC(C)[C@@]1([N+](=O)[O-])CSCN[C@H](F)C1: 0.9

**C10H9N3O (±0.6 kcal/mol)**

- CC(=O)Nc1ccc2cccnc2n1: 0.0
- Cc1nncc2cc(C(N)=O)ccc12: 19.7
- CC(=O)Nc1cccc2nnccc12: 30.1
- NNc1ccc2c(C=O)cncc2c1: 41.9
- Cc1ccnc2c(/C=N/O)ccnc12: 49.4
- c1cnnc(OCc2ccncc2)c1: 54.3
- C#C[C@@H](CO)c1ccnc(C#N)c1N: 66.9
- C#C/C(=C\Cc1cnncn1)C(C)=O: 98.6

**C11H19NO (±0.2 kcal/mol)**

- CC(=O)N[C@@H]1CCCC[C@H]1C1CC1: 0.0
- CC(=O)N[C@@H]1CCCC[C@@H]1C1CC1: 1.0

**C5H11NO3Si (±0.2 kcal/mol)**

- C[Si](C)(C)O/C=C/[N+](=O)[O-]: 0.0
- C[Si](C)(C)O/C=C\[N+](=O)[O-]: 3.6

**C15H17N (±0.7 kcal/mol)**

- C=CC[C@H]1C=C[C@@H](c2ccc(N)cc2)C=C1: 0.0
- C#CC[C@@H]1C=CCC[C@H]1c1ccc(N)cc1: 12.0
- CC(C)(C)[C@@H]1[C@@H]2[C@@H](c3ccc(C#N)cc3)[C@@H]21: 20.3

**C11H10BN5O5 (±0.3 kcal/mol)**

- Nc1nc(OC(=O)c2ccccn2)cc(B(O)O/C=N\O)n1: 0.0
- Nc1nc(OC(=O)c2ccccn2)cc(B(O)O/C=N/O)n1: 1.4